# Conformers, computed (gas phase, atoms numbered as in the SMILES, hydrogens last, ±0.4 kJ/mol)

## C=C[C@H]([SiH3])OC/C=C\c1ccc(C#N)cc1

conformer: shape | relative energy (kJ/mol)
- 1: C1-C2-C3-Si4 -109°; C2-C3-O5-C6 -66°; C3-O5-C6-C7 -173°; O5-C6-C7-C8 -97°; C7-C8-C9-C10 40° | 0.0
- 2: C1-C2-C3-Si4 103°; C2-C3-O5-C6 -77°; C3-O5-C6-C7 -73°; O5-C6-C7-C8 129°; C7-C8-C9-C10 44° | 0.8
- 3: C1-C2-C3-Si4 103°; C2-C3-O5-C6 -76°; C3-O5-C6-C7 179°; O5-C6-C7-C8 -145°; C7-C8-C9-C10 -35° | 0.9
- 4: C1-C2-C3-Si4 103°; C2-C3-O5-C6 -78°; C3-O5-C6-C7 -71°; O5-C6-C7-C8 -30°; C7-C8-C9-C10 -35° | 3.2
- 5: C1-C2-C3-Si4 114°; C2-C3-O5-C6 -153°; C3-O5-C6-C7 72°; O5-C6-C7-C8 -133°; C7-C8-C9-C10 -42° | 6.6

## CN(C)[C@H]1CC[C@H](Cc2ncco2)[C@H]2CCCCC[C@H]2C1

- 1: C1-N2-C4-C5 156°; C6-C7-C8-C9 66°; C7-C8-C9-N10 -113° | 0.0
- 2: C1-N2-C4-C5 158°; C6-C7-C8-C9 72°; C7-C8-C9-N10 14° | 0.3
- 3: C1-N2-C4-C5 -62°; C6-C7-C8-C9 72°; C7-C8-C9-N10 12° | 1.3
- 4: C1-N2-C4-C5 42°; C6-C7-C8-C9 68°; C7-C8-C9-N10 -108° | 4.3
- 5: C1-N2-C4-C5 42°; C6-C7-C8-C9 -61°; C7-C8-C9-N10 86° | 7.3

## CN(C)[C@H]1CC[C@H](Cc2ncco2)[C@H]2CCCCC[C@@H]2C1

- 1: C1-N2-C4-C5 -50°; C6-C7-C8-C9 54°; C7-C8-C9-N10 -117° | 0.0
- 2: C1-N2-C4-C5 171°; C6-C7-C8-C9 54°; C7-C8-C9-N10 -119° | 0.9
- 3: C1-N2-C4-C5 170°; C6-C7-C8-C9 -66°; C7-C8-C9-N10 -20° | 2.4
- 4: C1-N2-C4-C5 171°; C6-C7-C8-C9 148°; C7-C8-C9-N10 -54° | 4.5
- 5: C1-N2-C4-C5 -71°; C6-C7-C8-C9 61°; C7-C8-C9-N10 -116° | 5.6

## CN(C)[C@H]1CC[C@H](Cc2ncco2)[C@@H]2CCCCC[C@H]2C1

- 1: C1-N2-C4-C5 75°; C6-C7-C8-C9 52°; C7-C8-C9-N10 -116° | 0.0
- 2: C1-N2-C4-C5 164°; C6-C7-C8-C9 51°; C7-C8-C9-N10 -115° | 0.7
- 3: C1-N2-C4-C5 -176°; C6-C7-C8-C9 -73°; C7-C8-C9-N10 -100° | 3.3
- 4: C1-N2-C4-C5 164°; C6-C7-C8-C9 158°; C7-C8-C9-N10 127° | 3.6
- 5: C1-N2-C4-C5 -176°; C6-C7-C8-C9 50°; C7-C8-C9-N10 -114° | 5.5

## CN(C)[C@H]1CC[C@H](Cc2ncco2)[C@@H]2CCCCC[C@@H]2C1

- 1: C1-N2-C4-C5 -70°; C6-C7-C8-C9 60°; C7-C8-C9-N10 -123° | 0.0
- 2: C1-N2-C4-C5 70°; C6-C7-C8-C9 173°; C7-C8-C9-N10 -46° | 0.2
- 3: C1-N2-C4-C5 62°; C6-C7-C8-C9 180°; C7-C8-C9-N10 115° | 2.3
- 4: C1-N2-C4-C5 70°; C6-C7-C8-C9 -71°; C7-C8-C9-N10 -103° | 2.3
- 5: C1-N2-C4-C5 -78°; C6-C7-C8-C9 175°; C7-C8-C9-N10 -66° | 2.7

## C=C[C@H](CC(C)=O)O/C=C/c1ccc(C#N)cc1

- 1: C1-C2-C3-C4 -105°; C2-C3-C4-C5 84°; C3-C4-C5-C6 -150°; C2-C3-O8-C9 -163°; C3-O8-C9-C10 2° | 0.0
- 2: C1-C2-C3-C4 118°; C2-C3-C4-C5 73°; C3-C4-C5-C6 -167°; C2-C3-O8-C9 -161°; C3-O8-C9-C10 3° | 0.5
- 3: C1-C2-C3-C4 -110°; C2-C3-C4-C5 75°; C3-C4-C5-C6 -161°; C2-C3-O8-C9 -66°; C3-O8-C9-C10 -173° | 1.0
- 4: C1-C2-C3-C4 -113°; C2-C3-C4-C5 168°; C3-C4-C5-C6 142°; C2-C3-O8-C9 -163°; C3-O8-C9-C10 -155° | 1.5
- 5: C1-C2-C3-C4 120°; C2-C3-C4-C5 69°; C3-C4-C5-C6 -169°; C2-C3-O8-C9 -157°; C3-O8-C9-C10 -156° | 3.7